# Calculated geometry (isolated molecules, Å, at the energy minimum)

## NN[C@H](N[C@@H]1C[C@H](F)[C@]2(/C(=N\O)C(N)=O)OCN[C@@H]12)c1ccsn1, C12H18FN7O3S

Rotational constants (GHz): 0.470, 0.122, 0.111

42
C12H18FN7O3S
N 3.07 0.20 -0.48
N 2.38 0.96 -1.46
C 1.26 1.75 -0.98
N -0.06 1.18 -1.27
C -0.26 -0.13 -0.67
C -1.67 -0.70 -1.07
C -2.47 -0.98 0.22
F -3.21 0.13 0.57
C -1.34 -1.20 1.23
C -0.87 -2.64 1.05
N -1.55 -3.63 1.50
O -2.67 -3.35 2.24
C 0.42 -3.07 0.40
N 0.35 -4.23 -0.28
O 1.44 -2.41 0.50
O -1.53 -0.96 2.61
C -0.34 -0.19 3.05
N 0.55 -0.01 1.92
C -0.43 -0.05 0.84
C 1.29 3.14 -1.57
C 0.17 4.01 -1.64
C 0.53 5.20 -2.20
S 2.18 5.16 -2.59
N 2.42 3.63 -2.04
H 2.60 -0.69 -0.36
H 3.05 0.67 0.42
H 3.06 1.59 -1.88
H 1.32 1.85 0.11
H -0.12 1.08 -2.28
H 0.52 -0.84 -0.96
H -1.56 -1.61 -1.65
H -2.22 0.03 -1.67
H -3.16 -1.82 0.12
H -2.55 -2.46 2.62
H -0.44 -4.83 -0.13
H 1.23 -4.65 -0.57
H 0.14 -0.72 3.86
H -0.73 0.77 3.39
H 1.16 -0.82 1.82
H -1.06 0.84 0.99
H -0.82 3.75 -1.31
H -0.09 6.07 -2.39

## CN(C)[C@]1(NN)CC[C@H](CO)NC[C@H](S)C1, C10H24N4OS

Rotational constants (GHz): 0.559, 0.380, 0.282

40
C10H24N4OS
C 0.12 2.74 -0.55
N -1.10 1.97 -0.77
C -2.21 2.66 -0.14
C -1.00 0.52 -0.45
N -2.26 -0.14 -0.78
N -2.81 0.22 -2.04
C -0.76 0.26 1.06
C 0.68 0.13 1.56
C 1.23 -1.29 1.72
C 2.59 -1.24 2.40
O 3.55 -0.54 1.63
N 1.44 -1.99 0.45
C 0.23 -2.37 -0.29
C 0.05 -1.57 -1.57
S 1.29 -2.06 -2.81
C 0.09 -0.06 -1.38
H -0.03 3.74 -0.94
H 0.96 2.29 -1.06
H 0.37 2.83 0.52
H -2.11 2.77 0.95
H -2.28 3.66 -0.56
H -3.15 2.15 -0.34
H -2.95 0.09 -0.08
H -2.42 1.11 -2.33
H -2.51 -0.47 -2.72
H -1.33 -0.62 1.35
H -1.23 1.09 1.59
H 0.71 0.56 2.57
H 1.37 0.72 0.96
H 0.54 -1.85 2.37
H 2.51 -0.73 3.36
H 2.93 -2.27 2.60
H 3.42 -0.83 0.72
H 1.96 -2.83 0.65
H -0.67 -2.24 0.33
H 0.28 -3.42 -0.56
H -0.90 -1.87 -2.02
H 2.35 -1.75 -2.05
H 1.08 0.20 -1.01
H -0.02 0.42 -2.35

## CN(C)[C@]1(NN)CC[C@@H](CO)NC[C@H](S)C1, C10H24N4OS

Rotational constants (GHz): 0.550, 0.365, 0.264

40
C10H24N4OS
C -3.00 0.67 0.52
N -2.14 1.29 -0.48
C -2.79 1.23 -1.78
C -0.72 0.82 -0.49
N 0.08 1.70 -1.33
N -0.09 3.10 -1.08
C -0.60 -0.59 -1.08
C 0.76 -1.27 -0.97
C 1.05 -1.99 0.36
C 1.43 -3.44 0.09
O 2.57 -3.54 -0.73
N 2.18 -1.40 1.08
C 1.90 -0.22 1.90
C 1.33 0.96 1.13
S 1.67 2.51 2.05
C -0.21 0.92 0.95
H -2.64 0.86 1.52
H -3.99 1.12 0.43
H -3.11 -0.41 0.38
H -2.17 1.70 -2.54
H -3.03 0.21 -2.10
H -3.72 1.79 -1.72
H -0.13 1.54 -2.30
H 0.59 3.36 -0.38
H -1.02 3.24 -0.70
H -0.87 -0.52 -2.14
H -1.37 -1.22 -0.63
H 0.82 -2.02 -1.77
H 1.55 -0.56 -1.18
H 0.14 -2.01 0.98
H 0.62 -3.95 -0.43
H 1.59 -3.96 1.05
H 3.17 -2.84 -0.46
H 2.55 -2.10 1.71
H 2.85 0.07 2.35
H 1.21 -0.45 2.73
H 1.81 1.05 0.16
H 3.00 2.45 1.98
H -0.60 0.08 1.54
H -0.65 1.82 1.38

## CSCC(=O)OC(=O)CP(C)C, C7H13O3PS

Rotational constants (GHz): 1.088, 0.465, 0.416

25
C7H13O3PS
C 1.46 -2.82 -0.55
S -0.26 -2.51 -0.09
C -0.04 -2.15 1.67
C 0.86 -0.95 1.83
O 1.99 -0.98 2.19
O 0.20 0.23 1.51
C 0.80 1.05 0.57
O 1.68 0.68 -0.14
C 0.12 2.38 0.53
P -1.27 2.50 -0.71
C -0.42 1.90 -2.22
C -2.25 1.00 -0.30
H 1.88 -3.61 0.07
H 2.05 -1.91 -0.47
H 1.43 -3.14 -1.59
H 0.40 -2.99 2.19
H -1.03 -1.93 2.06
H -0.29 2.63 1.50
H 0.86 3.13 0.24
H 0.07 0.93 -2.08
H -1.16 1.81 -3.01
H 0.33 2.62 -2.54
H -3.08 0.95 -1.00
H -2.66 1.10 0.70
H -1.68 0.08 -0.37